Calculated positions (Å), a molecule relaxed and distorted. Atoms in the order of the SMILES, hydrogens last

OCC[C@H]1CCC=C[C@@H]1CCO

7.470 eV higher:
atom	x (Å)	y (Å)	z (Å)
O1	-2.521	0.538	-0.756
C2	-2.555	-0.421	0.231
C3	-1.481	0.099	1.345
C4	0.053	-0.338	1.024
C5	0.423	-1.873	1.147
C6	1.719	-2.258	1.149
C7	2.351	-1.286	-0.023
C8	1.837	-0.411	-0.791
C9	0.313	0.218	-0.389
C10	0.515	1.635	-0.312
C11	0.432	2.249	-1.896
O12	-0.706	2.314	-2.309
H13	-2.982	1.290	-0.661
H14	-2.259	-1.341	0.006
H15	-3.395	-0.453	0.820
H16	-1.681	-0.329	2.331
H17	-1.523	1.108	1.591
H18	0.649	0.138	1.846
H19	-0.243	-2.164	1.903
H20	-0.333	-2.322	0.276
H21	1.931	-3.341	0.949
H22	2.209	-2.023	2.030
H23	3.248	-1.781	-0.412
H24	2.220	-0.009	-1.597
H25	-0.210	-0.235	-1.079
H26	1.721	1.992	0.075
H27	-0.086	2.179	0.324
H28	1.149	1.693	-2.480
H29	0.880	3.236	-1.899
H30	-1.339	1.288	-2.024

Relaxed:
atom	x (Å)	y (Å)	z (Å)
O1	-2.592	0.484	-0.822
C2	-2.502	-0.361	0.325
C3	-1.448	0.088	1.329
C4	0.000	-0.296	1.008
C5	0.213	-1.804	1.142
C6	1.692	-2.161	1.078
C7	2.359	-1.472	-0.075
C8	1.800	-0.454	-0.731
C9	0.482	0.180	-0.368
C10	0.616	1.710	-0.442
C11	0.492	2.253	-1.856
O12	-0.847	2.246	-2.323
H13	-2.900	1.347	-0.534
H14	-2.279	-1.353	-0.065
H15	-3.478	-0.415	0.812
H16	-1.701	-0.352	2.299
H17	-1.543	1.169	1.457
H18	0.637	0.188	1.759
H19	-0.222	-2.161	2.078
H20	-0.308	-2.317	0.329
H21	1.817	-3.241	0.985
H22	2.187	-1.876	2.012
H23	3.333	-1.831	-0.385
H24	2.329	-0.020	-1.573
H25	-0.259	-0.138	-1.110
H26	1.584	1.995	-0.022
H27	-0.152	2.194	0.164
H28	1.135	1.685	-2.538
H29	0.817	3.291	-1.890
H30	-1.264	1.423	-2.047